Enthalpies of isomers, calculated (gas phase, 298.15 K):

**C9H14O4 (±0.02 eV)**

isomer	enthalpy above the lowest of these (eV)
COCCC(=O)OC(=O)CC1CC1	2.371
CC(C)COC(=O)/C=C\CC(=O)O	0.914
CC(=O)O[C@H]1CC[C@H](C(=O)O)CC1	0.000
C=C[C@@H](OC(=O)CC(=O)O)C(C)C	0.992
COC(=O)[C@@H]1CCCC[C@H]1C(=O)O	0.188
CO[C@@H]1CCC(=O)[C@@H](OC(C)=O)C1	1.359
C=C[C@@H](OC/C=C\CO)OC(C)=O	2.726
CC(=O)O[C@@H]1C[C@H](CO)CCC1=O	1.008
CC(=O)CC(=O)CCC(=O)CCO	1.460
O=C(O)[C@@H]1OC[C@H](O)[C@@H]2CCC[C@@H]21	1.131
CC(=O)C/C=C\C(=O)OCCCO	1.713
CC(=O)O[C@H]1CCC[C@H]1OC(C)=O	0.514

**C4H4F3NOS (±0.009 eV)**

isomer	enthalpy above the lowest of these (eV)
O=C1N[C@@H](S)[C@@H]1C(F)(F)F	0.000
O=C1N[C@@H](S)[C@H]1C(F)(F)F	0.073

**C6H10N3O2PS (±0.01 eV)**

isomer	enthalpy above the lowest of these (eV)
C[P@@](C/C=N\O)c1nsc(CO)n1	0.000
C[P@@](C/C=N/O)c1nsc(CO)n1	0.011

**C6H8O (±0.007 eV)**

isomer	enthalpy above the lowest of these (eV)
CC#C/C=C\OC	0.075
CC#C/C=C/OC	0.000